Distorted molecules: calculated positions (Å) and forces (kJ/mol/Å, ±0.9); atoms in the order of the SMILES, hydrogens last

# CC(=O)C(=O)CC(=O)CF

Energy above the relaxed shape: 116.3 kJ/mol

17
positions, forces
C 1.405 2.506 0.040 609.7 200.1 354.2
C 0.361 1.649 0.087 -475.3 -320.2 -42.6
O -0.683 1.810 -0.535 25.9 -30.8 34.0
C 0.461 0.372 1.007 62.9 151.6 -16.0
O 1.265 0.344 1.902 32.4 0.2 27.6
C -0.500 -0.701 0.746 -331.8 6.0 153.4
C -0.219 -1.355 -0.528 -344.0 -95.9 -6.6
O 0.729 -1.098 -1.163 309.0 51.8 -197.0
C -1.269 -2.343 -1.115 -37.2 316.4 216.0
F -2.295 -2.539 -0.221 -13.5 -26.3 12.2
H 2.344 1.970 -0.154 -20.1 -14.0 -34.9
H 1.713 2.809 1.135 -84.6 -39.7 -160.5
H 1.405 3.379 -0.520 -69.5 124.3 -118.7
H -1.624 -0.254 0.810 248.8 -113.9 -34.3
H -0.423 -1.499 1.508 -9.7 54.6 -1.5
H -1.662 -1.880 -1.975 -42.2 44.5 -111.0
H -0.794 -3.203 -1.322 139.5 -308.7 -74.3

# C=C(C)/C=C/[C@H]1C[C@@H]1C(F)(F)F

Energy above the relaxed shape: 710.0 kJ/mol

23
positions, forces
C -0.748 -3.214 -1.349 -806.9 -1598.6 515.2
C -0.390 -2.128 -1.267 865.6 1222.4 -931.6
C 0.439 -1.771 -2.747 153.6 860.4 820.5
C -0.608 -1.066 -0.557 -150.2 697.8 755.5
C -0.131 0.271 -0.513 -80.3 -514.4 -119.8
C -0.338 1.164 0.578 -763.3 498.3 -742.2
C -0.737 1.004 1.978 -43.7 -393.8 -48.9
C 0.501 1.573 1.483 838.6 -278.6 605.9
C 0.910 2.818 1.976 34.4 581.4 -7.4
F 1.817 3.467 1.130 -55.5 -133.1 163.5
F -0.178 3.783 1.900 178.5 -199.8 110.7
F 1.432 2.754 3.268 -116.6 44.4 -268.7
H -0.681 -4.023 -1.992 54.8 -83.9 -132.4
H -1.376 -3.529 -0.329 102.8 18.1 -222.0
H 0.510 -2.570 -3.189 117.5 -781.1 -456.2
H 1.482 -1.235 -2.402 -211.9 -173.7 -99.9
H -0.032 -1.005 -3.285 -103.6 81.4 -71.8
H -1.227 -1.373 0.352 47.3 72.9 -68.4
H 0.444 0.534 -1.372 48.4 70.6 -20.4
H -0.830 2.266 0.181 64.2 -290.5 37.0
H -1.459 1.596 2.381 -165.6 168.3 70.7
H -0.901 -0.065 2.155 84.0 45.6 75.7
H 1.404 0.876 1.558 -92.0 86.2 35.5

# O=C=C(O)C[C@H]1CO1

Energy above the relaxed shape: 75.8 kJ/mol

14
positions, forces
O 1.437 0.524 -2.976 163.4 11.6 -181.6
C 0.724 0.569 -2.086 -385.0 -62.1 370.8
C -0.313 0.518 -1.160 141.1 259.4 -157.9
O -0.844 1.819 -0.777 103.1 -194.9 241.7
C -0.764 -0.676 -0.409 116.0 -29.7 -234.5
C -0.357 -0.707 0.969 -15.4 -5.2 216.2
C 0.938 -0.232 1.376 -262.1 -53.0 295.3
O -0.345 0.558 1.700 139.2 -97.0 -92.8
H -0.714 1.767 0.265 -37.4 31.7 -267.5
H -1.814 -0.741 -0.486 -122.2 -24.0 -22.7
H -0.277 -1.545 -0.894 -56.0 11.2 13.3
H -0.821 -1.508 1.551 24.0 16.6 -6.0
H 1.321 -0.646 2.287 30.9 -7.3 18.7
H 1.596 0.201 0.745 160.5 142.6 -193.2

# Nc1ncccc1B(O)O

Energy above the relaxed shape: 142.6 kJ/mol

17
positions, forces
N 0.383 1.828 1.178 -78.7 78.0 82.5
C 0.014 0.517 0.968 19.1 170.1 380.0
N -0.273 -0.095 2.165 32.1 1.0 -185.1
C -0.474 -1.393 2.048 -110.4 -289.6 158.3
C -0.492 -2.201 0.885 125.3 675.2 -137.2
C -0.240 -1.398 -0.337 -89.4 -332.7 537.8
C 0.025 -0.086 -0.248 60.4 94.9 -337.1
B 0.321 0.626 -1.640 -41.1 -36.4 71.6
O 0.278 -0.103 -2.810 -99.1 -246.5 546.4
O 0.536 1.974 -1.555 4.1 187.7 -369.3
H 0.346 2.418 0.335 0.8 -15.2 112.1
H 0.090 2.185 2.154 67.0 -66.4 -253.6
H -0.723 -1.935 3.028 44.9 87.7 -127.0
H -0.679 -3.183 0.891 -59.4 -323.4 1.7
H -0.217 -1.970 -1.164 7.3 -112.6 -309.2
H 0.440 0.341 -3.544 107.5 288.1 -483.0
H 0.542 2.462 -2.494 9.5 -159.9 311.1

# CCC(=S)CC(C)=O

Energy above the relaxed shape: 35.9 kJ/mol

18
positions, forces
C -2.592 0.488 0.537 -30.9 -196.3 557.2
C -1.366 -0.357 0.898 -1.5 -1.7 9.8
C -0.107 0.449 0.761 -1.2 -2.0 -1.5
S 0.665 1.106 2.030 1.2 1.5 1.5
C 0.417 0.591 -0.646 -0.1 0.5 0.0
C 1.228 -0.668 -0.963 0.5 1.5 0.1
C 2.705 -0.583 -0.708 -2.0 0.2 0.2
O 0.682 -1.667 -1.369 -1.1 -1.8 -0.7
H -2.670 1.345 1.203 -1.7 -4.2 9.6
H -2.546 0.808 -0.364 33.1 206.5 -585.7
H -3.496 -0.109 0.635 0.0 -2.4 10.2
H -1.302 -1.217 0.227 0.1 0.0 -0.7
H -1.452 -0.712 1.921 2.0 -2.1 0.2
H -0.408 0.634 -1.356 -0.3 0.1 -0.5
H 1.043 1.475 -0.725 -0.1 0.0 0.0
H 3.156 -1.566 -0.784 1.0 -1.6 -0.2
H 2.887 -0.146 0.273 0.5 0.6 0.9
H 3.151 0.085 -1.446 0.4 1.0 -0.4

# C/C([SiH3])=C\C(=O)O

Energy above the relaxed shape: 8.4 kJ/mol

15
positions, forces
C 1.636 -0.011 0.128 -55.8 -82.9 193.3
C 0.171 -0.379 0.208 -10.0 -10.1 -3.9
Si -0.227 -2.052 1.006 23.3 47.6 -26.8
C -0.846 0.387 -0.248 40.9 -43.5 35.2
C -0.684 1.712 -0.873 91.1 15.2 13.2
O 0.323 2.394 -0.929 -59.5 -36.1 2.1
O -1.847 2.093 -1.397 -53.1 111.0 -68.6
H 1.958 0.359 1.130 -18.0 -19.6 -60.1
H 1.841 0.732 -0.569 30.6 113.3 -113.6
H 2.212 -0.905 -0.060 25.8 -20.6 -13.6
H 0.323 -2.062 2.374 -1.2 -2.6 4.8
H -1.682 -2.222 1.027 -16.8 -8.8 3.0
H 0.425 -3.136 0.238 -5.4 5.4 2.5
H -1.870 0.040 -0.165 9.8 5.8 -3.8
H -1.715 2.979 -1.803 -2.0 -74.1 36.6